## Computed interaction energies (isolated molecules, molecules kept rigid in the shapes that they have in contact, zero with the same shapes far apart, ±0.4 kJ/mol)

### O=C=C/C=C/O and Cc1ccccc1 (toluene), C···C

distance (Å)	energy (kJ/mol)
2.91	-14.5
3.11	-25.9
3.31	-28.5
3.51	-27.0
3.71	-23.9
4.01	-18.6
4.31	-14.0
4.81	-8.6
5.31	-5.3
6.31	-2.2
7.31	-1.1
9.31	-0.3

### C#CC/C=C/C and C1CO1 (ethylene oxide), C···O

distance (Å)	energy (kJ/mol)
2.93	-10.0
3.13	-18.0
3.33	-19.9
3.53	-18.9
3.73	-16.7
4.03	-13.2
4.33	-10.0
4.83	-6.2
5.33	-3.9
6.33	-1.7
7.33	-0.9
9.33	-0.3

### [SiH3]C/C=C/Cl and CC (ethane), Cl···C

distance (Å)	energy (kJ/mol)
3.41	-6.5
3.61	-9.7
3.81	-10.4
4.01	-10.0
4.21	-9.1
4.51	-7.6
4.81	-6.2
5.31	-4.4
5.81	-3.1
6.81	-1.5
7.81	-0.7
9.81	-0.2

### S=C(S)CCl and C=C (ethylene), S···C

distance (Å)	energy (kJ/mol)
3.48	-8.1
3.68	-11.9
3.88	-12.9
4.08	-12.3
4.28	-11.1
4.58	-8.8
4.88	-6.8
5.38	-4.1
5.88	-2.5
6.88	-1.0
7.88	-0.5
9.88	-0.1

### C#CCCC and C=C (ethylene), C···C

distance (Å)	energy (kJ/mol)
3.23	-5.2
3.43	-9.3
3.63	-10.2
3.83	-9.6
4.03	-8.4
4.33	-6.5
4.63	-4.8
5.13	-2.8
5.63	-1.7
6.63	-0.7
7.63	-0.3
9.63	-0.1

### Nc1cccs1 and c1ccncc1 (pyridine), H···N

distance (Å)	energy (kJ/mol)
1.65	-13.0
1.85	-27.0
2.05	-30.2
2.25	-28.5
2.45	-25.0
2.75	-19.2
3.05	-14.3
3.55	-8.6
4.05	-5.2
5.05	-2.1
6.05	-0.9
8.05	-0.3